Conformers (calculated, gas phase, atoms numbered as in the SMILES, hydrogens last, from a machine-learned potential, ±0.1 kcal/mol)

**c1ccc2c([C@H]3CO3)c[nH]c2c1**

{"conformer": "1", "shape": "C4-C5-C6-C7 113°", "delta_e_kcal_per_mol": 0.00}
{"conformer": "2", "shape": "C4-C5-C6-C7 -153°", "delta_e_kcal_per_mol": 0.97}

**CC(C)c1cccc2ccccc12**

{"conformer": "1", "shape": "C1-C2-C4-C5 22°", "delta_e_kcal_per_mol": 0.00}
{"conformer": "2", "shape": "C1-C2-C4-C5 -115°", "delta_e_kcal_per_mol": 1.97}

**CCc1cccc2ccccc12**

{"conformer": "1", "shape": "C1-C2-C3-C4 -100°", "delta_e_kcal_per_mol": 0.00}
{"conformer": "2", "shape": "C1-C2-C3-C4 0°", "delta_e_kcal_per_mol": 0.44}

**COCc1cccc2ccccc12**

{"conformer": "1", "shape": "C1-O2-C3-C4 -65°; O2-C3-C4-C5 117°", "delta_e_kcal_per_mol": 0.00}
{"conformer": "2", "shape": "C1-O2-C3-C4 -180°; O2-C3-C4-C5 0°", "delta_e_kcal_per_mol": 0.74}
{"conformer": "3", "shape": "C1-O2-C3-C4 -179°; O2-C3-C4-C5 -112°", "delta_e_kcal_per_mol": 0.85}
{"conformer": "4", "shape": "C1-O2-C3-C4 80°; O2-C3-C4-C5 14°", "delta_e_kcal_per_mol": 1.27}

**NCc1cccc2ccccc12**

{"conformer": "1", "shape": "H13-N1-C2-C3 -56°; N1-C2-C3-C4 -104°", "delta_e_kcal_per_mol": 0.00}
{"conformer": "2", "shape": "H13-N1-C2-C3 -176°; N1-C2-C3-C4 112°", "delta_e_kcal_per_mol": 0.23}
{"conformer": "3", "shape": "H13-N1-C2-C3 -59°; N1-C2-C3-C4 0°", "delta_e_kcal_per_mol": 0.48}
{"conformer": "4", "shape": "H13-N1-C2-C3 -70°; N1-C2-C3-C4 -5°", "delta_e_kcal_per_mol": 0.62}
{"conformer": "5", "shape": "H13-N1-C2-C3 -55°; N1-C2-C3-C4 -99°", "delta_e_kcal_per_mol": 1.13}

**O=C(O)c1cccc2ccccc12**

{"conformer": "1", "shape": "O1-C2-O3-H14 0°; O1-C2-C4-C5 -180°", "delta_e_kcal_per_mol": 0.00}
{"conformer": "2", "shape": "O1-C2-O3-H14 0°; O1-C2-C4-C5 -23°", "delta_e_kcal_per_mol": 1.40}
{"conformer": "3", "shape": "O1-C2-O3-H14 175°; O1-C2-C4-C5 -44°", "delta_e_kcal_per_mol": 5.32}